# Conformers of C#CCNC(=O)NCC(F)(F)F (calculated, isolated molecules, atoms numbered as in the SMILES, hydrogens last, machine-learned potential, ±0.004 eV)

{"conformer": "1", "shape": "C2-C3-N4-C5 -85°; C3-N4-C5-O6 -14°; N4-C5-N7-C8 169°; C5-N7-C8-C9 -95°; N7-C8-C9-F10 -179°", "delta_e_ev": 0.000}
{"conformer": "2", "shape": "C2-C3-N4-C5 174°; C3-N4-C5-O6 10°; N4-C5-N7-C8 -169°; C5-N7-C8-C9 96°; N7-C8-C9-F10 178°", "delta_e_ev": 0.003}
{"conformer": "3", "shape": "C2-C3-N4-C5 177°; C3-N4-C5-O6 10°; N4-C5-N7-C8 -175°; C5-N7-C8-C9 -124°; N7-C8-C9-F10 -178°", "delta_e_ev": 0.007}
{"conformer": "4", "shape": "C2-C3-N4-C5 -87°; C3-N4-C5-O6 -15°; N4-C5-N7-C8 176°; C5-N7-C8-C9 121°; N7-C8-C9-F10 178°", "delta_e_ev": 0.009}
{"conformer": "5", "shape": "C2-C3-N4-C5 -78°; C3-N4-C5-O6 -157°; N4-C5-N7-C8 175°; C5-N7-C8-C9 124°; N7-C8-C9-F10 -61°", "delta_e_ev": 0.024}